Bond dissociation enthalpy by substituent, calculated (gas phase, 298.15 K, ±0.03 eV):

substituent,molecule,product,bond dissociation enthalpy (eV)
vinyl,C=CC(C)(C)CCc1ccccc1,C=C[C](C)CCc1ccccc1 + [CH3],3.154
phenyl,CC(C)(CCc1ccccc1)c1ccccc1,[CH3] + C[C](CCc1ccccc1)c1ccccc1,3.254
formyl,CC(C)(C=O)CCc1ccccc1,[CH3] + C[C](C=O)CCc1ccccc1,3.269
ethynyl,C#CC(C)(C)CCc1ccccc1,C#C[C](C)CCc1ccccc1 + [CH3],3.299
acetyl,CC(=O)C(C)(C)CCc1ccccc1,C[C](CCc1ccccc1)C(C)=O + [CH3],3.323
cyano,CC(C)(C#N)CCc1ccccc1,[CH3] + C[C](C#N)CCc1ccccc1,3.430
carbamoyl,CC(C)(CCc1ccccc1)C(N)=O,[CH3] + C[C](CCc1ccccc1)C(N)=O,3.442
dimethylamino,CN(C)C(C)(C)CCc1ccccc1,C[C](CCc1ccccc1)N(C)C + [CH3],3.447
methoxycarbonyl,COC(=O)C(C)(C)CCc1ccccc1,COC(=O)[C](C)CCc1ccccc1 + [CH3],3.466
carboxy,CC(C)(CCc1ccccc1)C(=O)O,[CH3] + C[C](CCc1ccccc1)C(=O)O,3.469
methylthio,CSC(C)(C)CCc1ccccc1,CS[C](C)CCc1ccccc1 + [CH3],3.550
amino,CC(C)(N)CCc1ccccc1,[CH3] + C[C](N)CCc1ccccc1,3.556
mercapto,CC(C)(S)CCc1ccccc1,[CH3] + C[C](S)CCc1ccccc1,3.598
nitro,CC(C)(CCc1ccccc1)[N+](=O)[O-],[CH3] + C[C](CCc1ccccc1)[N+](=O)[O-],3.604
tert-butyl,CC(C)(C)C(C)(C)CCc1ccccc1,C[C](CCc1ccccc1)C(C)(C)C + [CH3],3.608
cyclopropyl,CC(C)(CCc1ccccc1)C1CC1,[CH3] + C[C](CCc1ccccc1)C1CC1,3.618
acetamido,CC(=O)NC(C)(C)CCc1ccccc1,C[C](CCc1ccccc1)NC(C)=O + [CH3],3.629
methylsulfonyl,CC(C)(CCc1ccccc1)S(C)(=O)=O,[CH3] + C[C](CCc1ccccc1)S(C)(=O)=O,3.684
hydroxy,CC(C)(O)CCc1ccccc1,[CH3] + C[C](O)CCc1ccccc1,3.687
methoxy,COC(C)(C)CCc1ccccc1,CO[C](C)CCc1ccccc1 + [CH3],3.688
isopropyl,CC(C)C(C)(C)CCc1ccccc1,C[C](CCc1ccccc1)C(C)C + [CH3],3.699
benzyl,CC(C)(CCc1ccccc1)Cc1ccccc1,[CH3] + C[C](CCc1ccccc1)Cc1ccccc1,3.733
hydroxymethyl,CC(C)(CO)CCc1ccccc1,[CH3] + C[C](CO)CCc1ccccc1,3.735
ethyl,CCC(C)(C)CCc1ccccc1,CC[C](C)CCc1ccccc1 + [CH3],3.739
methyl,CC(C)(C)CCc1ccccc1,[CH3] + C[C](C)CCc1ccccc1,3.742
aminomethyl,CC(C)(CN)CCc1ccccc1,[CH3] + C[C](CN)CCc1ccccc1,3.747
chloro,CC(C)(Cl)CCc1ccccc1,[CH3] + C[C](Cl)CCc1ccccc1,3.748
bromo,CC(C)(Br)CCc1ccccc1,[CH3] + C[C](Br)CCc1ccccc1,3.776
trifluoromethyl,CC(C)(CCc1ccccc1)C(F)(F)F,[CH3] + C[C](CCc1ccccc1)C(F)(F)F,3.778
H,CC(C)CCc1ccccc1,[CH3] + C[CH]CCc1ccccc1,3.827
acetoxy,CC(=O)OC(C)(C)CCc1ccccc1,C[C](CCc1ccccc1)OC(C)=O + [CH3],3.861
fluoro,CC(C)(F)CCc1ccccc1,[CH3] + C[C](F)CCc1ccccc1,3.935

substituent,molecule,product,bond dissociation enthalpy (eV)
vinyl,C=CCC(C)C(=O)N=[N+]=[N-],C=C[CH]C(C)C(=O)N=[N+]=[N-] + [H],3.735
phenyl,CC(Cc1ccccc1)C(=O)N=[N+]=[N-],CC([CH]c1ccccc1)C(=O)N=[N+]=[N-] + [H],3.860
ethynyl,C#CCC(C)C(=O)N=[N+]=[N-],C#C[CH]C(C)C(=O)N=[N+]=[N-] + [H],3.904
acetoxy,CC(=O)OCC(C)C(=O)N=[N+]=[N-],CC(=O)O[CH]C(C)C(=O)N=[N+]=[N-] + [H],4.286
tert-butyl,CC(CC(C)(C)C)C(=O)N=[N+]=[N-],CC([CH]C(C)(C)C)C(=O)N=[N+]=[N-] + [H],4.304
bromo,CC(CBr)C(=O)N=[N+]=[N-],CC([CH]Br)C(=O)N=[N+]=[N-] + [H],4.304
isopropyl,CC(C)CC(C)C(=O)N=[N+]=[N-],CC(C)[CH]C(C)C(=O)N=[N+]=[N-] + [H],4.323
H,CC(C)C(=O)N=[N+]=[N-],[CH2]C(C)C(=O)N=[N+]=[N-] + [H],4.426

substituent,molecule,product,bond dissociation enthalpy (eV)
dimethylamino,CN(C)c1cccnc1P(=O)(O)O,CN(C)c1c[c]cnc1P(=O)(O)O + [H],4.903
hydroxy,O=P(O)(O)c1ncccc1O,O=P(O)(O)c1nc[c]cc1O + [H],4.906
ethyl,CCc1cccnc1P(=O)(O)O,CCc1c[c]cnc1P(=O)(O)O + [H],4.929
vinyl,C=Cc1cccnc1P(=O)(O)O,C=Cc1c[c]cnc1P(=O)(O)O + [H],4.933
mercapto,O=P(O)(O)c1ncccc1S,O=P(O)(O)c1nc[c]cc1S + [H],4.935
H,O=P(O)(O)c1ccccn1,O=P(O)(O)c1cc[c]cn1 + [H],4.939
fluoro,O=P(O)(O)c1ncccc1F,O=P(O)(O)c1nc[c]cc1F + [H],4.945
methylsulfonyl,CS(=O)(=O)c1cccnc1P(=O)(O)O,CS(=O)(=O)c1c[c]cnc1P(=O)(O)O + [H],4.966